## Bond dissociation enthalpy by substituent (calculated, gas phase, 298.15 K, ±2 kJ/mol)

{"substituent": "methylthio", "molecule": "CSCC(O)CN", "product": "CSC[C](O)CN + [H]", "bond_dissociation_enthalpy_kj_per_mol": 380}
{"substituent": "tert-butyl", "molecule": "CC(C)(C)CC(O)CN", "product": "CC(C)(C)C[C](O)CN + [H]", "bond_dissociation_enthalpy_kj_per_mol": 384}
{"substituent": "fluoro", "molecule": "NCC(O)CF", "product": "NC[C](O)CF + [H]", "bond_dissociation_enthalpy_kj_per_mol": 385}
{"substituent": "4-(trifluoromethyl)phenyl", "molecule": "NCC(O)Cc1ccc(C(F)(F)F)cc1", "product": "NC[C](O)Cc1ccc(C(F)(F)F)cc1 + [H]", "bond_dissociation_enthalpy_kj_per_mol": 387}
{"substituent": "H", "molecule": "CC(O)CN", "product": "C[C](O)CN + [H]", "bond_dissociation_enthalpy_kj_per_mol": 388}
{"substituent": "vinyl", "molecule": "C=CCC(O)CN", "product": "C=CC[C](O)CN + [H]", "bond_dissociation_enthalpy_kj_per_mol": 389}
{"substituent": "4-nitrophenyl", "molecule": "NCC(O)Cc1ccc([N+](=O)[O-])cc1", "product": "NC[C](O)Cc1ccc([N+](=O)[O-])cc1 + [H]", "bond_dissociation_enthalpy_kj_per_mol": 389}
{"substituent": "ethyl", "molecule": "CCCC(O)CN", "product": "CCC[C](O)CN + [H]", "bond_dissociation_enthalpy_kj_per_mol": 390}
{"substituent": "formyl", "molecule": "NCC(O)CC=O", "product": "NC[C](O)CC=O + [H]", "bond_dissociation_enthalpy_kj_per_mol": 391}
{"substituent": "amino", "molecule": "NCC(O)CN", "product": "NC[C](O)CN + [H]", "bond_dissociation_enthalpy_kj_per_mol": 392}
{"substituent": "cyano", "molecule": "N#CCC(O)CN", "product": "N#CC[C](O)CN + [H]", "bond_dissociation_enthalpy_kj_per_mol": 393}
{"substituent": "methoxycarbonyl", "molecule": "COC(=O)CC(O)CN", "product": "COC(=O)C[C](O)CN + [H]", "bond_dissociation_enthalpy_kj_per_mol": 394}

{"substituent": "methylthio", "molecule": "CSC(C=O)NC(=O)c1ccccc1", "product": "CSC(C=O)NC(=O)c1[c]cccc1 + [H]", "bond_dissociation_enthalpy_kj_per_mol": 465}
{"substituent": "chloro", "molecule": "O=CC(Cl)NC(=O)c1ccccc1", "product": "O=CC(Cl)NC(=O)c1[c]cccc1 + [H]", "bond_dissociation_enthalpy_kj_per_mol": 465}
{"substituent": "fluoro", "molecule": "O=CC(F)NC(=O)c1ccccc1", "product": "O=CC(F)NC(=O)c1[c]cccc1 + [H]", "bond_dissociation_enthalpy_kj_per_mol": 465}
{"substituent": "aminomethyl", "molecule": "NCC(C=O)NC(=O)c1ccccc1", "product": "NCC(C=O)NC(=O)c1[c]cccc1 + [H]", "bond_dissociation_enthalpy_kj_per_mol": 465}
{"substituent": "formyl", "molecule": "O=CC(C=O)NC(=O)c1ccccc1", "product": "O=CC(C=O)NC(=O)c1[c]cccc1 + [H]", "bond_dissociation_enthalpy_kj_per_mol": 465}
{"substituent": "tert-butyl", "molecule": "CC(C)(C)C(C=O)NC(=O)c1ccccc1", "product": "CC(C)(C)C(C=O)NC(=O)c1[c]cccc1 + [H]", "bond_dissociation_enthalpy_kj_per_mol": 465}
{"substituent": "amino", "molecule": "NC(C=O)NC(=O)c1ccccc1", "product": "NC(C=O)NC(=O)c1[c]cccc1 + [H]", "bond_dissociation_enthalpy_kj_per_mol": 465}
{"substituent": "ethynyl", "molecule": "C#CC(C=O)NC(=O)c1ccccc1", "product": "C#CC(C=O)NC(=O)c1[c]cccc1 + [H]", "bond_dissociation_enthalpy_kj_per_mol": 465}
{"substituent": "cyano", "molecule": "N#CC(C=O)NC(=O)c1ccccc1", "product": "N#CC(C=O)NC(=O)c1[c]cccc1 + [H]", "bond_dissociation_enthalpy_kj_per_mol": 466}
{"substituent": "mercapto", "molecule": "O=CC(S)NC(=O)c1ccccc1", "product": "O=CC(S)NC(=O)c1[c]cccc1 + [H]", "bond_dissociation_enthalpy_kj_per_mol": 466}
{"substituent": "acetamido", "molecule": "CC(=O)NC(C=O)NC(=O)c1ccccc1", "product": "CC(=O)NC(C=O)NC(=O)c1[c]cccc1 + [H]", "bond_dissociation_enthalpy_kj_per_mol": 467}
{"substituent": "carboxy", "molecule": "O=CC(NC(=O)c1ccccc1)C(=O)O", "product": "O=CC(NC(=O)c1[c]cccc1)C(=O)O + [H]", "bond_dissociation_enthalpy_kj_per_mol": 467}

{"substituent": "methyl", "molecule": "CCC(=O)NCCN", "product": "CCC(=O)[N]CCN + [H]", "bond_dissociation_enthalpy_kj_per_mol": 449}
{"substituent": "ethyl", "molecule": "CCCC(=O)NCCN", "product": "CCCC(=O)[N]CCN + [H]", "bond_dissociation_enthalpy_kj_per_mol": 451}
{"substituent": "phenyl", "molecule": "NCCNC(=O)Cc1ccccc1", "product": "NCC[N]C(=O)Cc1ccccc1 + [H]", "bond_dissociation_enthalpy_kj_per_mol": 452}
{"substituent": "trifluoromethyl", "molecule": "NCCNC(=O)CC(F)(F)F", "product": "NCC[N]C(=O)CC(F)(F)F + [H]", "bond_dissociation_enthalpy_kj_per_mol": 454}
{"substituent": "vinyl", "molecule": "C=CCC(=O)NCCN", "product": "C=CCC(=O)[N]CCN + [H]", "bond_dissociation_enthalpy_kj_per_mol": 454}
{"substituent": "2-furyl", "molecule": "NCCNC(=O)Cc1ccco1", "product": "NCC[N]C(=O)Cc1ccco1 + [H]", "bond_dissociation_enthalpy_kj_per_mol": 456}
{"substituent": "acetoxy", "molecule": "CC(=O)OCC(=O)NCCN", "product": "CC(=O)OCC(=O)[N]CCN + [H]", "bond_dissociation_enthalpy_kj_per_mol": 457}
{"substituent": "ethynyl", "molecule": "C#CCC(=O)NCCN", "product": "C#CCC(=O)[N]CCN + [H]", "bond_dissociation_enthalpy_kj_per_mol": 459}
{"substituent": "bromo", "molecule": "NCCNC(=O)CBr", "product": "NCC[N]C(=O)CBr + [H]", "bond_dissociation_enthalpy_kj_per_mol": 459}
{"substituent": "benzyl", "molecule": "NCCNC(=O)CCc1ccccc1", "product": "NCC[N]C(=O)CCc1ccccc1 + [H]", "bond_dissociation_enthalpy_kj_per_mol": 459}
{"substituent": "cyano", "molecule": "N#CCC(=O)NCCN", "product": "N#CCC(=O)[N]CCN + [H]", "bond_dissociation_enthalpy_kj_per_mol": 463}
{"substituent": "chloro", "molecule": "NCCNC(=O)CCl", "product": "NCC[N]C(=O)CCl + [H]", "bond_dissociation_enthalpy_kj_per_mol": 464}